**Proton affinities, computed (isolated molecules, 298.15 K, ±0.5 kcal/mol)**

**N#CCC1CCC(S)C1**

ion formed	atom	proton affinity (kcal/mol)
N#CCC1CCC([SH2+])C1	S	199.5
[NH+]#CCC1CCC(S)C1	N	191.5

**N#CCC1CCCC1 (cyanomethylcyclopentane)**

ion formed	atom	proton affinity (kcal/mol)
[NH+]#CCC1CCCC1	N	193.0

**N#Cc1ccc(C2CCC(C=O)C2)cc1**

ion formed	atom	proton affinity (kcal/mol)
[NH+]#Cc1ccc(C2CCC(C=O)C2)cc1	N	200.4
N#Cc1ccc(C2CCC(C=[OH+])C2)cc1	O	187.7

**N#Cc1ccc(C2CCC(CO)C2)cc1**

ion formed	atom	proton affinity (kcal/mol)
[NH+]#Cc1ccc(C2CCC(CO)C2)cc1	N	201.2
N#Cc1ccc(C2CCC(C[OH2+])C2)cc1	O	185.7